## Vibrations of FC[C@@H]1CC[C@H](c2ccncc2)CC1, C12H16FN (calculated, isolated molecules, harmonic)

Frequencies (harmonic, cm-1): 31, 47, 89, 101, 168, 202, 240, 285, 288, 326, 374, 385, 420, 470, 503, 560, 587, 652, 678, 761, 796, 804, 816, 828, 884, 896, 921, 951, 978, 983, 988, 1003, 1009, 1030, 1060, 1076, 1091, 1100, 1104, 1112, 1161, 1183, 1214, 1223, 1242, 1257, 1263, 1290, 1301, 1323, 1333, 1345, 1365, 1373, 1381, 1393, 1396, 1410, 1440, 1448, 1487, 1494, 1498, 1506, 1525, 1532, 1608, 1648, 3008, 3026, 3029, 3032, 3036, 3047, 3054, 3069, 3080, 3083, 3095, 3109, 3168, 3169, 3187, 3190
Zero-point energy: 7.105 eV
Entropy at 298.15 K (vibrations below 60 cm^-1 counted as 60): 458.1 J/(mol K)
Rotational constants (GHz): 1.704, 0.326, 0.310